# Conformers of FC[C@@H]1C[C@H]1CF, calculated (gas phase, atoms numbered as in the SMILES, hydrogens last, from a machine-learned potential, ±0.4 kJ/mol)

conformer: shape | relative energy (kJ/mol)
- 1: F1-C2-C3-C4 150°; C4-C5-C6-F7 -80° | 0.0
- 2: F1-C2-C3-C4 35°; C4-C5-C6-F7 -82° | 3.9